**Calculated reaction energies (gas phase, 298.15 K, ±0.03 eV)**

reaction,reaction enthalpy (eV)
FC(F)c1nnsn1 + ClCl (chlorine) -> FC(F)(Cl)c1nnsn1 + Cl (hydrogen chloride),-1.168
NC(N)C(=O)OCBr + O (water) -> NC(N)C(=O)O + OCBr,-0.040
NC(N)C(=O)OCBr + ClCl (chlorine) -> NC(N)(Cl)C(=O)OCBr + Cl (hydrogen chloride),-1.485
NC(N)C(=O)OCBr + N (ammonia) -> NCOC(=O)C(N)N + Br (hydrogen bromide),-0.194
NC(N)C(=O)OCBr + C (methane) -> CC(=O)OCBr + NCN,0.214
CCNC(=O)NCSC + OO (hydrogen peroxide) -> CCNC(=O)NCS(C)=O + O (water),-2.308
CCNC(=O)NCSC + ClCl (chlorine) -> CCNC(=O)NC(Cl)SC + Cl (hydrogen chloride),-1.240
CCNC(=O)NCSC + ClCl (chlorine) -> CSCNC(=O)NC(C)Cl + Cl (hydrogen chloride),-1.349
CCNC(=O)NCSC + C (methane) -> CC (ethane) + CNC(=O)NCSC,0.209
COC(=N)CC=O + C (methane) -> C=O (formaldehyde) + CCC(=N)OC,0.396
COC(=N)CC=O + C (methane) -> CCC=O (propanal) + COC=N,0.249
COC(=N)CC=O + [H][H] (hydrogen) -> COC(=N)CCO,-0.855
COC(=N)CC=O + O (water) -> COC(=N)CC(O)O,-0.408
Cc1c[nH]c(S)n1 + ClCl (chlorine) -> Sc1nc(CCl)c[nH]1 + Cl (hydrogen chloride),-1.152
Cc1c[nH]c(S)n1 + ClCl (chlorine) -> Cc1nc(S)[nH]c1Cl + Cl (hydrogen chloride),-1.143
Cc1c[nH]c(S)n1 + O[N+](=O)[O-] (nitric acid) -> Cc1nc(S)[nH]c1[N+](=O)[O-] + O (water),-1.291
CCCOC(=O)C(O)F -> CCCOC(=O)C(=O)F + [H][H] (hydrogen),0.708
CCCOC(=O)C(O)F + C (methane) -> CC(O)F + CCCOC=O,0.138
CCCOC(=O)C(O)F + ClCl (chlorine) -> CCC(Cl)OC(=O)C(O)F + Cl (hydrogen chloride),-1.276
CCCOC(=O)C(O)F + ClCl (chlorine) -> CC(Cl)COC(=O)C(O)F + Cl (hydrogen chloride),-1.301
Cc1cc(O)on1 + ClCl (chlorine) -> Cc1noc(O)c1Cl + Cl (hydrogen chloride),-1.063
Cc1cc(O)on1 + ClCl (chlorine) -> Oc1cc(CCl)no1 + Cl (hydrogen chloride),-1.083
Cc1cc(O)on1 + O[N+](=O)[O-] (nitric acid) -> Cc1noc(O)c1[N+](=O)[O-] + O (water),-1.363
CON1CCNCC1 + ClCl (chlorine) -> CON1CCNCC1Cl + Cl (hydrogen chloride),-1.464
CON1CCNCC1 + ClCl (chlorine) -> ClCON1CCNCC1 + Cl (hydrogen chloride),-1.419